A molecule relaxed and distorted: calculated positions (Å); atoms in the order of the SMILES, hydrogens last

CC(=O)NCC(=O)/C=C\S:

Relaxed:
atom x y z
C1 -3.548 0.115 -0.722
C2 -2.252 -0.647 -0.822
O3 -2.179 -1.748 -1.343
N4 -1.161 -0.033 -0.303
C5 0.122 -0.665 -0.335
C6 1.146 0.204 0.356
O7 0.815 1.278 0.846
C8 2.502 -0.332 0.384
C9 3.578 0.266 0.940
S10 3.700 1.777 1.759
H11 -3.886 0.358 -1.727
H12 -3.458 1.032 -0.143
H13 -4.295 -0.531 -0.267
H14 -1.215 0.864 0.149
H15 0.095 -1.643 0.153
H16 0.450 -0.853 -1.362
H17 2.652 -1.294 -0.088
H18 4.531 -0.246 0.886
H19 2.401 2.095 1.638

26.6 kJ/mol higher:
atom x y z
C1 -3.554 0.117 -0.696
C2 -2.249 -0.632 -0.835
O3 -2.217 -1.753 -1.362
N4 -1.182 -0.034 -0.279
C5 0.092 -0.661 -0.333
C6 1.136 0.244 0.364
O7 0.832 1.274 0.849
C8 2.513 -0.318 0.335
C9 3.576 0.276 0.929
S10 3.697 1.823 1.754
H11 -3.932 0.388 -1.713
H12 -3.467 1.072 -0.160
H13 -4.306 -0.557 -0.262
H14 -1.220 0.839 0.153
H15 0.083 -1.638 0.170
H16 0.438 -0.864 -1.359
H17 2.674 -1.272 -0.098
H18 4.545 -0.260 0.877
H19 2.423 2.069 1.657